Calculated conformers of Cc1cc2c(c(OCc3cncc(C)n3)c1)CNCC2 (gas phase, atoms numbered as in the SMILES, hydrogens last, from a machine-learned potential, ±0.1 kcal/mol):

conformer,shape,relative energy (kcal/mol)
1,C5-C6-O7-C8 -180°; C6-O7-C8-C9 73°; O7-C8-C9-C10 19°,0.00
2,C5-C6-O7-C8 178°; C6-O7-C8-C9 75°; O7-C8-C9-C10 16°,0.05
3,C5-C6-O7-C8 180°; C6-O7-C8-C9 179°; O7-C8-C9-C10 -7°,0.09
4,C5-C6-O7-C8 -176°; C6-O7-C8-C9 70°; O7-C8-C9-C10 30°,0.10
5,C5-C6-O7-C8 179°; C6-O7-C8-C9 -73°; O7-C8-C9-C10 -21°,0.38